Effects of one substituent (calculated, gas phase, 298.15 K, ±0.5 kcal/mol)

**Bond dissociation enthalpy**

{"substituent": "formyl", "molecule": "CC(=O)c1cnc(C=O)nc1", "product": "CC(=O)c1[c]nc(C=O)nc1 + [H]", "bond_dissociation_enthalpy_kcal_per_mol": 105.8}
{"substituent": "ethynyl", "molecule": "C#Cc1ncc(C(C)=O)cn1", "product": "C#Cc1n[c]c(C(C)=O)cn1 + [H]", "bond_dissociation_enthalpy_kcal_per_mol": 105.7}
{"substituent": "cyano", "molecule": "CC(=O)c1cnc(C#N)nc1", "product": "CC(=O)c1[c]nc(C#N)nc1 + [H]", "bond_dissociation_enthalpy_kcal_per_mol": 106.9}
{"substituent": "methylthio", "molecule": "CSc1ncc(C(C)=O)cn1", "product": "CSc1n[c]c(C(C)=O)cn1 + [H]", "bond_dissociation_enthalpy_kcal_per_mol": 105.4}
{"substituent": "acetyl", "molecule": "CC(=O)c1cnc(C(C)=O)nc1", "product": "CC(=O)c1[c]nc(C(C)=O)nc1 + [H]", "bond_dissociation_enthalpy_kcal_per_mol": 105.2}
{"substituent": "phenyl", "molecule": "CC(=O)c1cnc(-c2ccccc2)nc1", "product": "CC(=O)c1[c]nc(-c2ccccc2)nc1 + [H]", "bond_dissociation_enthalpy_kcal_per_mol": 104.9}
{"substituent": "bromo", "molecule": "CC(=O)c1cnc(Br)nc1", "product": "CC(=O)c1[c]nc(Br)nc1 + [H]", "bond_dissociation_enthalpy_kcal_per_mol": 106.4}
{"substituent": "carbamoyl", "molecule": "CC(=O)c1cnc(C(N)=O)nc1", "product": "CC(=O)c1[c]nc(C(N)=O)nc1 + [H]", "bond_dissociation_enthalpy_kcal_per_mol": 105.6}

**Deprotonation enthalpy**

{"substituent": "hydroxymethyl", "molecule": "N#CCCCO", "product": "N#C[CH-]CCO", "deprotonation_enthalpy_kcal_per_mol": 365.6}
{"substituent": "4-chlorophenyl", "molecule": "N#CCCc1ccc(Cl)cc1", "product": "N#C[CH-]Cc1ccc(Cl)cc1", "deprotonation_enthalpy_kcal_per_mol": 366.5}
{"substituent": "vinyl", "molecule": "C=CCCC#N", "product": "C=CC[CH-]C#N", "deprotonation_enthalpy_kcal_per_mol": 372.0}
{"substituent": "difluoromethyl", "molecule": "N#CCCC(F)F", "product": "N#C[CH-]CC(F)F", "deprotonation_enthalpy_kcal_per_mol": 364.3}
{"substituent": "4-fluorophenyl", "molecule": "N#CCCc1ccc(F)cc1", "product": "N#C[CH-]Cc1ccc(F)cc1", "deprotonation_enthalpy_kcal_per_mol": 367.7}
{"substituent": "amino", "molecule": "N#CCCN", "product": "N#C[CH-]CN", "deprotonation_enthalpy_kcal_per_mol": 370.2}
{"substituent": "carboxymethyl", "molecule": "N#CCCCC(=O)O", "product": "N#C[CH-]CCC(=O)O", "deprotonation_enthalpy_kcal_per_mol": 369.8}
{"substituent": "methoxy", "molecule": "COCCC#N", "product": "COC[CH-]C#N", "deprotonation_enthalpy_kcal_per_mol": 365.2}